## Enthalpies of homolysis, calculated (gas phase, 298.15 K, some bonds left out, ±0.02 eV)

### CN(C)C(=C=O)CS

bond: radicals formed; enthalpy of homolysis (eV)
C-S: [CH2]C(=C=O)N(C)C + [SH]; 2.382
C-N: [CH3] + C[N]C(=C=O)CS; 2.697
C-C: CN(C)[C]=C=O + [CH2]S; 2.877
C-N: C[N]C + O=C=[C]CS; 3.374
C-H: CN(C)C(=C=O)[CH]S + [H]; 3.489
S-H: CN(C)C(=C=O)C[S] + [H]; 3.825
C-H: [CH2]N(C)C(=C=O)CS + [H]; 4.051

### O=C(O)Nc1ccc([N+](=O)[O-])cc1

C-N: O=C(O)Nc1cc[c]cc1 + O=[N+][O-]; 3.247
C-N: O=[C]O + [NH]c1ccc([N+](=O)[O-])cc1; 3.895
N-H: O=C(O)[N]c1ccc([N+](=O)[O-])cc1 + [H]; 4.317
C-O: O=[C]Nc1ccc([N+](=O)[O-])cc1 + [OH]; 4.767
O-H: [O]C(=O)Nc1ccc([N+](=O)[O-])cc1 + [H]; 4.844
C-N: [NH]C(=O)O + O=[N+]([O-])c1cc[c]cc1; 4.877
C-H: O=C(O)Nc1[c]cc([N+](=O)[O-])cc1 + [H]; 4.941
C-H: O=C(O)Nc1c[c]c([N+](=O)[O-])cc1 + [H]; 5.012

### COC(CNC(C)=O)(Cc1ccccc1)OC

C-C: CO[C](CNC(C)=O)OC + [CH2]c1ccccc1; 3.256
C-O: [CH3] + COC([O])(CNC(C)=O)Cc1ccccc1; 3.503
C-C: CO[C](Cc1ccccc1)OC + [CH2]NC(C)=O; 3.586
C-C: COC(CN[C]=O)(Cc1ccccc1)OC + [CH3]; 3.850
C-H: COC([CH]c1ccccc1)(CNC(C)=O)OC + [H]; 3.860
C-H: COC([CH]NC(C)=O)(Cc1ccccc1)OC + [H]; 4.089
C-N: COC(C[NH])(Cc1ccccc1)OC + C[C]=O; 4.225
C-N: [CH2]C(Cc1ccccc1)(OC)OC + CC([NH])=O; 4.256
C-H: [CH2]OC(CNC(C)=O)(Cc1ccccc1)OC + [H]; 4.261
C-H: [CH2]C(=O)NCC(Cc1ccccc1)(OC)OC + [H]; 4.309
C-C: [CH2]C(CNC(C)=O)(OC)OC + [c]1ccccc1; 4.528
N-H: COC(C[N]C(C)=O)(Cc1ccccc1)OC + [H]; 4.673
C-H: COC(CNC(C)=O)(Cc1c[c]ccc1)OC + [H]; 4.879
C-H: COC(CNC(C)=O)(Cc1[c]cccc1)OC + [H]; 4.882
C-H: COC(CNC(C)=O)(Cc1cc[c]cc1)OC + [H]; 4.900